**Computed conformers (isolated molecules, atoms numbered as in the SMILES, hydrogens last, ±0.4 kJ/mol)**

**CS(=O)(=O)CCCS**

| conformer | shape | ΔE (kJ/mol) |
| --- | --- | --- |
| 1 | C1-S2-C5-C6 -168°; S2-C5-C6-C7 -62°; C5-C6-C7-S8 -55°; C6-C7-S8-H18 85° | 0.00 |
| 2 | C1-S2-C5-C6 176°; S2-C5-C6-C7 76°; C5-C6-C7-S8 61°; C6-C7-S8-H18 66° | 3.52 |
| 3 | C1-S2-C5-C6 -178°; S2-C5-C6-C7 -178°; C5-C6-C7-S8 -61°; C6-C7-S8-H18 -63° | 3.93 |
| 4 | C1-S2-C5-C6 -55°; S2-C5-C6-C7 -59°; C5-C6-C7-S8 -56°; C6-C7-S8-H18 84° | 4.25 |
| 5 | C1-S2-C5-C6 71°; S2-C5-C6-C7 180°; C5-C6-C7-S8 65°; C6-C7-S8-H18 69° | 5.79 |

**Nc1cc(CCO)oc1OCCl**

| conformer | shape | ΔE (kJ/mol) |
| --- | --- | --- |
| 1 | H13-N1-C2-C3 -45°; C3-C4-C5-C6 -118°; C4-C5-C6-O7 -70°; C5-C6-O7-H20 56°; O8-C9-O10-C11 77° | 0.00 |
| 2 | H13-N1-C2-C3 49°; C3-C4-C5-C6 -100°; C4-C5-C6-O7 -65°; C5-C6-O7-H20 60°; O8-C9-O10-C11 -49° | 3.20 |
| 3 | H13-N1-C2-C3 40°; C3-C4-C5-C6 -117°; C4-C5-C6-O7 -71°; C5-C6-O7-H20 53°; O8-C9-O10-C11 163° | 8.06 |
| 4 | H13-N1-C2-C3 -30°; C3-C4-C5-C6 -115°; C4-C5-C6-O7 180°; C5-C6-O7-H20 177°; O8-C9-O10-C11 -102° | 10.87 |
| 5 | H13-N1-C2-C3 83°; C3-C4-C5-C6 -114°; C4-C5-C6-O7 180°; C5-C6-O7-H20 177°; O8-C9-O10-C11 -163° | 11.85 |